## Calculated bond dissociation enthalpies (gas phase, 298.15 K, some bonds left out, ±2 kJ/mol)

### C=C(C)COC=Cc1ccccc1

bond: radicals formed; bond dissociation enthalpy (kJ/mol)
- C-C: [CH]=COCC(=C)C + phenyl radical, [c]1ccccc1; 494.2
- C-H: C=C(C)COC=Cc1cc[c]cc1 + hydrogen atom, [H]; 472.2
- C-H: C=C(C)COC=Cc1c[c]ccc1 + hydrogen atom, [H]; 469.7
- C-H: [CH]=C(C)COC=Cc1ccccc1 + hydrogen atom, [H]; 469.3
- C-H: C=C(C)COC=Cc1[c]cccc1 + hydrogen atom, [H]; 468.5
- C-H: C=C(C)CO[C]=Cc1ccccc1 + hydrogen atom, [H]; 453.7
- C-H: C=C(C)COC=[C]c1ccccc1 + hydrogen atom, [H]; 436.8
- C-C: C=[C]COC=Cc1ccccc1 + methyl radical, [CH3]; 422.6
- C-O: C=C(C)C[O] + [CH]=Cc1ccccc1; 420.3
- C-C: C=[C]C + [CH2]OC=Cc1ccccc1; 405.3
- C-H: [CH2]C(=C)COC=Cc1ccccc1 + hydrogen atom, [H]; 373.9
- C-H: C=C(C)[CH]OC=Cc1ccccc1 + hydrogen atom, [H]; 355.2
- C-O: [CH2]C(=C)C + [O]C=Cc1ccccc1; 183.5

### C=C(C=O)COC=CBr

- C-H: [CH]=C(C=O)COC=CBr + hydrogen atom, [H]; 473.5
- C-H: C=C(C=O)COC=[C]Br + hydrogen atom, [H]; 463.8
- C-H: C=C(C=O)CO[C]=CBr + hydrogen atom, [H]; 449.1
- C-C: C=[C]C=O + [CH2]OC=CBr; 426.8
- C-O: C=C(C=O)C[O] + [CH]=CBr; 409.1
- C-C: C=[C]COC=CBr + formyl radical, [CH]=O; 403.5
- C-H: C=C([C]=O)COC=CBr + hydrogen atom, [H]; 382.3
- C-H: C=C([CH]OC=CBr)C=O + hydrogen atom, [H]; 348.7
- C-Br: [CH]=COCC(=C)C=O + bromine atom, [Br]; 332.9
- C-O: [CH2]C(=C)C=O + [O]C=CBr; 202.3

### C=C(CC#N)COC=Cc1ccc([N+](=O)[O-])cc1

- C-C: [CH]=COCC(=C)CC#N + O=[N+]([O-])c1cc[c]cc1; 494.6
- C-H: C=C(CC#N)COC=Cc1c[c]c([N+](=O)[O-])cc1 + hydrogen atom, [H]; 484.0
- C-H: C=C(CC#N)COC=Cc1[c]cc([N+](=O)[O-])cc1 + hydrogen atom, [H]; 471.6
- C-H: [CH]=C(CC#N)COC=Cc1ccc([N+](=O)[O-])cc1 + hydrogen atom, [H]; 470.8
- C-H: C=C(CC#N)CO[C]=Cc1ccc([N+](=O)[O-])cc1 + hydrogen atom, [H]; 453.9
- C-C: [CH2]C(=C)COC=Cc1ccc([N+](=O)[O-])cc1 + [C]#N; 448.1
- C-H: C=C(CC#N)COC=[C]c1ccc([N+](=O)[O-])cc1 + hydrogen atom, [H]; 438.1
- C-O: C=C(C[O])CC#N + [CH]=Cc1ccc([N+](=O)[O-])cc1; 422.9
- C-C: C=[C]CC#N + [CH2]OC=Cc1ccc([N+](=O)[O-])cc1; 413.8
- C-C: C=[C]COC=Cc1ccc([N+](=O)[O-])cc1 + [CH2]C#N; 391.5
- C-H: C=C([CH]OC=Cc1ccc([N+](=O)[O-])cc1)CC#N + hydrogen atom, [H]; 356.9
- C-H: C=C([CH]C#N)COC=Cc1ccc([N+](=O)[O-])cc1 + hydrogen atom, [H]; 351.6
- C-O: [CH2]C(=C)CC#N + [O]C=Cc1ccc([N+](=O)[O-])cc1; 190.2

### C=C(CC)COC=CC(C)(C)C

- C-H: [CH]=C(CC)COC=CC(C)(C)C + hydrogen atom, [H]; 468.9
- C-H: C=C(CC)COC=[C]C(C)(C)C + hydrogen atom, [H]; 456.7
- C-H: C=C(CC)CO[C]=CC(C)(C)C + hydrogen atom, [H]; 454.9
- C-H: [CH2]C(C)(C)C=COCC(=C)CC + hydrogen atom, [H]; 428.9
- C-H: [CH2]CC(=C)COC=CC(C)(C)C + hydrogen atom, [H]; 424.8
- C-C: C=[C]COC=CC(C)(C)C + ethyl radical, [CH2]C; 416.7
- C-O: C=C(CC)C[O] + [CH]=CC(C)(C)C; 415.2
- C-C: [CH]=COCC(=C)CC + tert-butyl radical, C[C](C)C; 410.3
- C-C: C=[C]CC + [CH2]OC=CC(C)(C)C; 403.8
- C-H: C=C([CH]C)COC=CC(C)(C)C + hydrogen atom, [H]; 362.8
- C-H: C=C([CH]OC=CC(C)(C)C)CC + hydrogen atom, [H]; 351.6
- C-C: [CH2]C(=C)COC=CC(C)(C)C + methyl radical, [CH3]; 320.4
- C-C: C=C(CC)COC=C[C](C)C + methyl radical, [CH3]; 309.3
- C-O: [CH2]C(=C)CC + CC(C)(C)C=C[O]; 206.2

### C=C(CC)COC=CS

- C-H: [CH]=C(CC)COC=CS + hydrogen atom, [H]; 468.3
- C-H: C=C(CC)CO[C]=CS + hydrogen atom, [H]; 455.2
- C-H: C=C(CC)COC=[C]S + hydrogen atom, [H]; 439.0
- C-H: [CH2]CC(=C)COC=CS + hydrogen atom, [H]; 426.7
- C-O: C=C(CC)C[O] + [CH]=CS; 422.4
- C-C: C=[C]COC=CS + ethyl radical, [CH2]C; 416.8
- C-C: C=[C]CC + [CH2]OC=CS; 404.8
- C-S: [CH]=COCC(=C)CC + sulfanyl radical, [SH]; 367.8
- C-H: C=C([CH]C)COC=CS + hydrogen atom, [H]; 362.8
- C-H: C=C([CH]OC=CS)CC + hydrogen atom, [H]; 351.0
- C-C: [CH2]C(=C)COC=CS + methyl radical, [CH3]; 322.2
- S-H: C=C(CC)COC=C[S] + hydrogen atom, [H]; 320.1
- C-O: [CH2]C(=C)CC + [O]C=CS; 170.2